## Geometry (computed, gas phase, Å, at the energy minimum)

### S[C@]1(/N=C/[C@H]2CCCC[C@H]3CCCC[C@H]32)C[C@@H](Cl)CCS1, C17H28ClNS2

49
S[C@]1(/N=C/[C@H]2CCCC[C@H]3CCCC[C@H]32)C[C@@H](Cl)CCS1
S 2.2614 0.2676 -1.5430
C 2.1842 0.7504 0.2355
N 0.8751 0.8361 0.8512
C -0.1781 0.5606 0.1963
C -1.5258 0.6765 0.8347
C -2.3261 1.8208 0.1862
C -2.3234 1.9055 -1.3413
C -2.5864 0.5990 -2.1015
C -3.4948 -0.4032 -1.3894
C -2.8085 -1.3192 -0.3680
C -1.7236 -2.1902 -1.0095
C -1.1777 -3.2164 -0.0240
C -0.6306 -2.5245 1.2173
C -1.7024 -1.6576 1.8718
C -2.3509 -0.6299 0.9310
C 2.8214 2.1423 0.3447
C 4.2954 2.1855 -0.0241
Cl 4.8624 3.8801 0.1588
C 5.1616 1.2790 0.8301
C 4.7387 -0.1779 0.6937
S 3.0569 -0.4549 1.2874
H 1.9538 -1.0212 -1.3506
H -0.1224 0.2787 -0.8552
H -1.3341 0.9682 1.8700
H -1.9395 2.7665 0.5711
H -3.3543 1.7421 0.5462
H -1.3725 2.3228 -1.6804
H -3.0847 2.6375 -1.6189
H -1.6403 0.1115 -2.3417
H -3.0286 0.8533 -3.0659
H -4.3233 0.1246 -0.9077
H -3.9477 -1.0526 -2.1426
H -3.5820 -2.0248 -0.0375
H -0.8939 -1.5819 -1.3761
H -2.1481 -2.6896 -1.8842
H -0.4025 -3.8214 -0.4973
H -1.9818 -3.8997 0.2667
H -0.2730 -3.2621 1.9374
H 0.2361 -1.9179 0.9451
H -1.2905 -1.1426 2.7424
H -2.4918 -2.3192 2.2414
H -3.2700 -0.2955 1.4260
H 2.6910 2.4667 1.3768
H 2.2629 2.8284 -0.2955
H 4.4348 1.9524 -1.0777
H 5.0846 1.5905 1.8729
H 6.2018 1.3897 0.5208
H 4.8218 -0.5181 -0.3388
H 5.3650 -0.8162 1.3153

Rotational constants (GHz): 0.436, 0.138, 0.122

### S[C@]1(/N=C/[C@@H]2CCCC[C@@H]3CCCC[C@@H]32)C[C@@H](Cl)CCS1, C17H28ClNS2

49
S[C@]1(/N=C/[C@@H]2CCCC[C@@H]3CCCC[C@@H]32)C[C@@H](Cl)CCS1
S 0.1213 -3.7876 -1.7743
C 0.8468 -2.0947 -1.8140
N 0.4993 -1.1875 -0.7415
C -0.2358 -1.5437 0.2277
C -0.6260 -0.6079 1.3390
C -2.1531 -0.7160 1.4824
C -2.8098 0.1737 2.5475
C -1.9150 0.6085 3.7067
C -1.0206 1.7998 3.3655
C 0.2095 1.5128 2.5021
C 0.9789 2.8097 2.2197
C 0.2655 3.7082 1.2099
C -0.0273 2.9603 -0.0872
C -0.8073 1.6760 0.1795
C -0.0420 0.7954 1.1670
C 0.3638 -1.4375 -3.1149
C 0.8608 -2.1140 -4.3820
Cl 0.1893 -1.2160 -5.7851
C 2.3730 -2.1541 -4.4942
C 2.9892 -2.9295 -3.3370
S 2.6663 -2.1468 -1.7431
H 0.8959 -4.2477 -0.7846
H -0.6488 -2.5552 0.2854
H -0.1848 -1.0407 2.2464
H -2.3758 -1.7622 1.7065
H -2.6142 -0.5132 0.5131
H -3.2040 1.0775 2.0784
H -3.6769 -0.3593 2.9405
H -2.5591 0.9014 4.5380
H -1.3145 -0.2304 4.0709
H -1.6455 2.5614 2.8912
H -0.6576 2.2471 4.2950
H 0.8621 0.8582 3.0919
H 1.9636 2.5513 1.8198
H 1.1471 3.3519 3.1533
H -0.6722 4.0758 1.6341
H 0.8782 4.5881 1.0070
H -0.5745 3.6023 -0.7793
H 0.9178 2.6997 -0.5730
H -1.7965 1.9259 0.5725
H -0.9596 1.1299 -0.7532
H 0.9486 0.6459 0.7253
H -0.7281 -1.4261 -3.1098
H 0.7094 -0.4041 -3.0917
H 0.4534 -3.1191 -4.4664
H 2.6451 -2.6269 -5.4388
H 2.7592 -1.1338 -4.5039
H 4.0746 -2.9478 -3.4253
H 2.6305 -3.9588 -3.3166

Rotational constants (GHz): 0.405, 0.120, 0.112

### S[C@]1(/N=C\[C@H]2CCCC[C@@H]3CCCC[C@@H]32)C[C@H](Cl)CCS1, C17H28ClNS2

49
S[C@]1(/N=C\[C@H]2CCCC[C@@H]3CCCC[C@@H]32)C[C@H](Cl)CCS1
S -1.8607 1.6721 1.4977
C -1.8169 1.9912 -0.3043
N -0.4319 2.1793 -0.7187
C 0.4550 1.2645 -0.6669
C 0.3989 -0.1724 -0.2293
C 0.4126 -1.0552 -1.4878
C -0.0599 -2.5104 -1.2430
C -0.2918 -2.8930 0.2176
C 0.9791 -2.9467 1.0723
C 2.0569 -1.9220 0.7108
C 3.2794 -2.0622 1.6260
C 3.0278 -1.5438 3.0387
C 2.5607 -0.0936 3.0054
C 1.3364 0.0664 2.1114
C 1.5978 -0.4547 0.6990
C -2.5510 3.3012 -0.6106
C -2.5464 3.6184 -2.0976
Cl -3.3031 5.2291 -2.3356
C -3.2852 2.5972 -2.9412
C -2.6470 1.2215 -2.8114
S -2.6843 0.5991 -1.1127
H -3.1864 1.8226 1.6125
H 1.4359 1.5801 -1.0311
H -0.5285 -0.3383 0.3109
H -0.2354 -0.6013 -2.2378
H 1.4221 -1.0439 -1.9055
H -0.9986 -2.6600 -1.7778
H 0.6587 -3.2044 -1.6849
H -0.7698 -3.8741 0.2438
H -1.0152 -2.2062 0.6579
H 1.4390 -3.9326 0.9593
H 0.7043 -2.8617 2.1252
H 2.3915 -2.1647 -0.3018
H 3.5932 -3.1082 1.6554
H 4.1084 -1.4955 1.1912
H 3.9380 -1.6356 3.6331
H 2.2700 -2.1565 3.5331
H 3.3689 0.5344 2.6173
H 2.3409 0.2605 4.0136
H 0.4886 -0.4753 2.5428
H 1.0381 1.1169 2.0672
H 2.4508 0.1110 0.2967
H -2.0429 4.1004 -0.0720
H -3.5800 3.2359 -0.2556
H -1.5188 3.7232 -2.4391
H -3.2622 2.9130 -3.9851
H -4.3286 2.5545 -2.6250
H -3.1933 0.4841 -3.3982
H -1.6147 1.2361 -3.1657

Rotational constants (GHz): 0.519, 0.129, 0.117

### CSc1nnc(Cl)c(C#COC(F)(F)F)c1Cl, C8H3Cl2F3N2OS

20
CSc1nnc(Cl)c(C#COC(F)(F)F)c1Cl
C -2.2272 0.6464 4.2242
S -0.5277 0.5302 3.6474
C -0.8039 0.2773 1.9418
N -2.0509 0.2223 1.4926
N -2.2920 0.0276 0.1901
C -1.2868 -0.1052 -0.6400
Cl -1.6879 -0.3535 -2.2917
C 0.0768 -0.0582 -0.2641
C 1.1252 -0.1996 -1.2079
C 1.9992 -0.3096 -2.0245
O 2.9903 -0.4210 -2.8759
C 2.6121 -0.6110 -4.1945
F 3.7212 -0.6729 -4.8889
F 1.8693 0.3903 -4.6243
F 1.9324 -1.7324 -4.3354
C 0.3050 0.1385 1.0820
Cl 1.8952 0.2146 1.7037
H -2.1515 0.8098 5.2965
H -2.7642 -0.2737 4.0190
H -2.7344 1.4801 3.7499

Rotational constants (GHz): 0.720, 0.161, 0.135